Computed effects of one substituent (gas phase, 298.15 K, ±0.5 kcal/mol):

**Bond dissociation enthalpy**

{"substituent": "methylsulfonyl", "molecule": "CS(=O)(=O)COC(=O)CC(F)(F)F", "product": "[CH2]S(C)(=O)=O + [O]C(=O)CC(F)(F)F", "bond_dissociation_enthalpy_kcal_per_mol": 88.9}
{"substituent": "nitro", "molecule": "O=C(CC(F)(F)F)OC[N+](=O)[O-]", "product": "[O]C(=O)CC(F)(F)F + [CH2][N+](=O)[O-]", "bond_dissociation_enthalpy_kcal_per_mol": 88.3}
{"substituent": "phenyl", "molecule": "O=C(CC(F)(F)F)OCc1ccccc1", "product": "[O]C(=O)CC(F)(F)F + [CH2]c1ccccc1", "bond_dissociation_enthalpy_kcal_per_mol": 78.7}
{"substituent": "dimethylamino", "molecule": "CN(C)COC(=O)CC(F)(F)F", "product": "[CH2]N(C)C + [O]C(=O)CC(F)(F)F", "bond_dissociation_enthalpy_kcal_per_mol": 87.6}
{"substituent": "methylthio", "molecule": "CSCOC(=O)CC(F)(F)F", "product": "[CH2]SC + [O]C(=O)CC(F)(F)F", "bond_dissociation_enthalpy_kcal_per_mol": 82.7}
{"substituent": "amino", "molecule": "NCOC(=O)CC(F)(F)F", "product": "[CH2]N + [O]C(=O)CC(F)(F)F", "bond_dissociation_enthalpy_kcal_per_mol": 90.4}
{"substituent": "acetamido", "molecule": "CC(=O)NCOC(=O)CC(F)(F)F", "product": "[CH2]NC(C)=O + [O]C(=O)CC(F)(F)F", "bond_dissociation_enthalpy_kcal_per_mol": 88.6}
{"substituent": "methoxycarbonyl", "molecule": "COC(=O)COC(=O)CC(F)(F)F", "product": "[CH2]C(=O)OC + [O]C(=O)CC(F)(F)F", "bond_dissociation_enthalpy_kcal_per_mol": 85.3}

**Deprotonation enthalpy**

{"substituent": "methylsulfonyl", "molecule": "CS(=O)(=O)CNC(=O)CC#N", "product": "CS(=O)(=O)[CH-]NC(=O)CC#N", "deprotonation_enthalpy_kcal_per_mol": 349.7}
{"substituent": "carboxy", "molecule": "N#CCC(=O)NCC(=O)O", "product": "N#CCC(=O)N[CH-]C(=O)O", "deprotonation_enthalpy_kcal_per_mol": 348.9}
{"substituent": "nitro", "molecule": "N#CCC(=O)NC[N+](=O)[O-]", "product": "N#CCC(=O)N[CH-][N+](=O)[O-]", "deprotonation_enthalpy_kcal_per_mol": 339.0}
{"substituent": "acetyl", "molecule": "CC(=O)CNC(=O)CC#N", "product": "CC(=O)[CH-]NC(=O)CC#N", "deprotonation_enthalpy_kcal_per_mol": 346.7}
{"substituent": "cyano", "molecule": "N#CCNC(=O)CC#N", "product": "N#C[CH-]NC(=O)CC#N", "deprotonation_enthalpy_kcal_per_mol": 349.8}
{"substituent": "carbamoyl", "molecule": "N#CCC(=O)NCC(N)=O", "product": "N#CCC(=O)N[CH-]C(N)=O", "deprotonation_enthalpy_kcal_per_mol": 354.8}
{"substituent": "methoxycarbonyl", "molecule": "COC(=O)CNC(=O)CC#N", "product": "COC(=O)[CH-]NC(=O)CC#N", "deprotonation_enthalpy_kcal_per_mol": 353.2}
{"substituent": "formyl", "molecule": "N#CCC(=O)NCC=O", "product": "N#CCC(=O)N[CH-]C=O", "deprotonation_enthalpy_kcal_per_mol": 342.4}

**Proton affinity**

{"substituent": "methylthio", "molecule": "CSCSSCC(F)F", "product": "CSC[SH+]SCC(F)F", "proton_affinity_kcal_per_mol": 191.2}
{"substituent": "ethyl", "molecule": "CCCSSCC(F)F", "product": "CCC[SH+]SCC(F)F", "proton_affinity_kcal_per_mol": 194.2}
{"substituent": "propargyl", "molecule": "C#CCCSSCC(F)F", "product": "C#CCC[SH+]SCC(F)F", "proton_affinity_kcal_per_mol": 194.1}
{"substituent": "allyl", "molecule": "C=CCCSSCC(F)F", "product": "C=CCC[SH+]SCC(F)F", "proton_affinity_kcal_per_mol": 195.0}
{"substituent": "benzyl", "molecule": "FC(F)CSSCCc1ccccc1", "product": "FC(F)CS[SH+]CCc1ccccc1", "proton_affinity_kcal_per_mol": 196.9}
{"substituent": "H", "molecule": "CSSCC(F)F", "product": "C[SH+]SCC(F)F", "proton_affinity_kcal_per_mol": 191.4}
{"substituent": "difluoromethyl", "molecule": "FC(F)CSSCC(F)F", "product": "FC(F)CS[SH+]CC(F)F", "proton_affinity_kcal_per_mol": 184.5}